# Bond lengths and angles of C#Cc1ncnc(OC(F)(F)F)c1C(=O)O (computed, gas phase, atoms numbered as in the SMILES, hydrogens last)

bond: length (Å)
C1#C2: 1.205
C2-C3: 1.430
C3:N4: 1.345
N4:C5: 1.322
C5:N6: 1.339
N6:C7: 1.311
C7-O8: 1.362
O8-C9: 1.371
C9-F10: 1.320
C9-F11: 1.321
C9-F12: 1.321
C7:C13: 1.395
C13-C14: 1.493
C14=O15: 1.199
C14-O16: 1.341
C13:C3: 1.392
C1-H17: 1.062
C5-H18: 1.081
O16-H19: 0.967

angle: value (degrees)
C1-C2-C3: 178.3
C2-C3-N4: 117.5
C2-C3-C13: 120.5
N4-C3-C13: 122.0
C3-N4-C5: 116.1
N4-C5-N6: 127.3
C5-N6-C7: 115.4
N6-C7-O8: 120.5
N6-C7-C13: 123.9
O8-C7-C13: 115.6
C7-O8-C9: 120.1
O8-C9-F10: 105.8
O8-C9-F11: 112.3
O8-C9-F12: 112.2